# Car of single atoms of Cl and Na, Na13Cl13, calculated

Start (Å):
Cl (-8.22, -0.15, 0.00); Na (-5.79, -0.01, 0.04); Cl (-3.27, 0.08, 0.05); Na (-1.03, 0.10, 0.01); Cl (1.41, -0.15, -0.03); Cl (3.79, 0.05, 0.03); Na (6.27, 0.03, -0.07); Cl (8.09, 0.49, 0.16); Cl (8.13, 2.82, 0.02); Cl (6.06, 3.29, -0.01); Cl (3.93, 3.57, -0.03); Na (2.89, 5.66, -0.02); Na (0.93, 6.44, 0.07); Na (-1.46, 6.51, 0.04); Na (-3.51, 6.05, -0.00); Cl (-4.57, 3.83, 0.03); Na (-6.57, 3.28, 0.07); Cl (-8.17, 2.40, -0.09); Na (-2.55, -2.45, -0.10); Na (-7.11, -2.44, 0.10); Na (-6.02, -4.47, -0.02); Na (-3.79, -4.41, 0.10); Na (7.20, -2.59, 0.04); Cl (2.56, -2.40, -0.02); Cl (3.62, -4.36, -0.07); Cl (6.05, -4.46, 0.10)

Relaxed: Na13Cl13
Energy released: 910 kcal/mol, ±2%

Relaxed positions (Å):
Cl -3.79 -2.70 1.69
Na -5.09 -0.37 2.02
Cl -2.87 1.09 2.00
Na -0.97 2.36 0.69
Cl -0.17 0.18 -0.68
Cl 1.31 3.65 0.31
Na 1.79 1.70 -1.59
Cl 3.79 0.34 -0.44
Cl 5.33 4.87 -0.93
Cl 3.18 2.91 -3.44
Cl 1.87 6.80 -1.67
Na 4.97 2.37 -1.54
Na 3.68 5.41 -2.95
Na 3.13 5.54 0.28
Na -0.23 5.33 -1.14
Cl -2.48 4.17 -0.52
Na -4.47 2.73 0.46
Cl -6.54 1.29 0.80
Na -1.72 -1.09 1.02
Na -4.62 -5.14 1.12
Na -2.76 -7.71 1.99
Na -1.66 -4.36 2.43
Na 1.88 -1.19 0.41
Cl 0.23 -2.66 1.93
Cl 1.92 -4.08 -0.18
Cl 3.15 -4.74 -1.62


# Fish of single atoms of Si, Si15

Start (Å):
Si (5.57, -0.02, -0.03); Si (3.74, 0.83, 0.02); Si (2.00, 1.78, -0.03); Si (0.34, 2.55, -0.03); Si (-1.22, 1.71, 0.01); Si (-2.71, 0.42, -0.02); Si (-4.07, -0.82, 0.04); Si (-5.58, -1.94, -0.03); Si (-5.60, -0.08, -0.05); Si (-5.62, 1.99, 0.02); Si (-4.20, 0.86, 0.05); Si (-1.26, -1.76, 0.03); Si (0.30, -2.69, -0.04); Si (2.15, -1.79, -0.07); Si (3.80, -0.82, 0.06)

Relaxed: Si15
Energy released: 51.5 eV, ±2%

Relaxed positions (Å):
Si (-0.38, -2.02, -2.46); Si (-0.09, 0.26, -1.94); Si (1.31, 1.80, -0.89); Si (-0.83, 2.29, 0.02); Si (-0.58, 1.57, 2.25); Si (-2.35, 0.09, 3.16); Si (-1.44, -1.46, -0.34); Si (-3.00, -1.90, -2.02); Si (-2.47, 0.38, -1.64); Si (-3.12, 2.43, -0.61); Si (-2.64, 0.76, 0.93); Si (-0.77, -1.11, 1.82); Si (1.51, -1.74, 1.51); Si (1.13, 0.44, 1.05); Si (1.35, -1.58, -0.91)


# Spiral of single atoms of S, S29

Start (Å):
S (-0.55, 1.20, 0.10); S (-2.05, -0.13, 0.04); S (-1.69, -2.05, -0.07); S (0.12, -2.94, 0.08); S (2.32, -2.70, 0.05); S (3.58, -1.16, -0.03); S (4.14, 0.85, 0.02); S (3.40, 2.79, 0.07); S (1.91, 4.28, -0.01); S (0.01, 5.06, 0.05); S (-2.00, 4.85, 0.00); S (-3.81, 3.94, 0.17); S (-5.16, 2.35, 0.08); S (-5.91, 0.55, 0.04); S (-5.99, -1.54, -0.03); S (-5.31, -3.68, -0.04); S (-4.05, -5.26, -0.05); S (-2.33, -6.28, -0.01); S (-0.24, -7.02, 0.02); S (1.79, -7.03, 0.02); S (3.76, -6.42, 0.03); S (5.46, -5.07, -0.08); S (6.77, -3.70, -0.05); S (7.80, -1.73, -0.08); S (7.97, 0.32, -0.06); S (7.89, 2.38, -0.05); S (7.21, 4.34, 0.10); S (6.03, 6.00, 0.03); S (4.45, 7.60, -0.01)

Relaxed: 5 S4, S3 and 3 S2
Energy released: 409 kcal/mol, ±2%

Heated to 2200 K, 1.5 ps at each temperature: S6, 3 S4, S3 and 4 S2


# Tree of single atoms of H, Na and O, Na3H5O3

Start (Å):
O 0.04 1.82 -0.00
Na 0.02 3.53 -0.06
H -0.10 5.30 -0.02
H -0.02 6.99 0.07
Na 0.02 8.85 0.11
H -3.86 3.79 0.01
O -1.78 3.17 0.10
H 1.98 3.14 0.14
Na 3.86 3.84 -0.01
O -2.54 7.05 0.05
H 2.67 6.91 0.04

Relaxed: Na3H3O3 and H2 (hydrogen)
Energy released: 501 kcal/mol, ±2%